Vibrations (calculated, gas phase, harmonic)

C=CCC(=C)/C=C\Br, C7H9Br

Vibrational wavenumbers, cm⁻¹: 55, 72, 110, 159, 177, 285, 330, 423, 474, 560, 594, 638, 685, 708, 780, 845, 920, 932, 936, 954, 971, 997, 1017, 1096, 1204, 1242, 1324, 1332, 1352, 1390, 1446, 1454, 1490, 1629, 1673, 1691, 3039, 3089, 3135, 3146, 3147, 3159, 3225, 3239, 3239
Zero-point energy: 3.742 eV
Entropy at 298.15 K (vibrations below 60 cm^-1 counted as 60): 400.3 J/(mol K)
Rotational constants (GHz): 2.158, 0.915, 0.747

N[C@H]1[C@@H]2CC[C@@H](CCO)O[C@H]12, C8H15NO2

Vibrational wavenumbers, cm⁻¹: 67, 85, 139, 181, 192, 248, 261, 291, 300, 332, 392, 448, 496, 526, 551, 593, 689, 783, 802, 840, 860, 879, 918, 935, 952, 964, 1002, 1030, 1046, 1084, 1100, 1105, 1128, 1131, 1154, 1177, 1209, 1232, 1251, 1261, 1270, 1279, 1335, 1348, 1360, 1382, 1384, 1396, 1402, 1419, 1458, 1473, 1487, 1492, 1509, 1522, 1661, 2989, 3033, 3042, 3045, 3059, 3080, 3091, 3096, 3097, 3136, 3144, 3153, 3507, 3596, 3764
Zero-point energy: 6.301 eV
Entropy at 298.15 K (vibrations below 60 cm^-1 counted as 60): 422.9 J/(mol K)
Rotational constants (GHz): 1.836, 0.789, 0.635

CS[C@H]1CSC[C@H]2ON[C@H]3CCS[C@@H]3C[C@]21[Si](C)(C)CN, C14H28N2OS3Si

Vibrational wavenumbers, cm⁻¹: 22, 46, 63, 71, 80, 100, 111, 117, 139, 144, 152, 162, 175, 179, 200, 202, 212, 218, 227, 230, 234, 246, 260, 272, 284, 292, 323, 327, 364, 382, 384, 409, 435, 476, 482, 532, 553, 608, 634, 686, 696, 702, 708, 714, 737, 752, 772, 785, 804, 810, 812, 825, 840, 849, 854, 864, 881, 896, 904, 934, 959, 975, 980, 988, 1004, 1008, 1047, 1052, 1054, 1076, 1101, 1103, 1113, 1120, 1155, 1158, 1172, 1177, 1208, 1217, 1231, 1248, 1259, 1263, 1277, 1278, 1284, 1286, 1301, 1308, 1341, 1353, 1357, 1358, 1367, 1367, 1384, 1403, 1407, 1458, 1461, 1463, 1468, 1474, 1474, 1477, 1479, 1480, 1490, 1492, 1495, 1507, 1661, 2976, 2996, 3010, 3024, 3025, 3028, 3040, 3042, 3044, 3053, 3063, 3069, 3080, 3081, 3086, 3095, 3095, 3106, 3113, 3120, 3126, 3128, 3143, 3144, 3164, 3497, 3498, 3581
Zero-point energy: 11.296 eV
Entropy at 298.15 K (vibrations below 60 cm^-1 counted as 60): 687.9 J/(mol K)
Rotational constants (GHz): 0.266, 0.194, 0.167

CS[C@H]1CSC[C@H]2ON[C@H]3CCS[C@@H]3C[C@@]21[Si](C)(C)CN, C14H28N2OS3Si

Vibrational wavenumbers, cm⁻¹: 46, 55, 57, 68, 82, 103, 120, 135, 142, 148, 167, 180, 188, 202, 208, 210, 218, 222, 227, 234, 247, 256, 263, 286, 306, 309, 325, 335, 350, 393, 400, 427, 454, 491, 499, 540, 573, 588, 612, 646, 676, 693, 705, 727, 736, 752, 778, 782, 790, 803, 809, 829, 847, 860, 862, 869, 878, 909, 919, 955, 970, 979, 989, 999, 1008, 1028, 1060, 1063, 1066, 1074, 1097, 1106, 1110, 1120, 1146, 1159, 1172, 1185, 1205, 1214, 1217, 1242, 1254, 1267, 1271, 1287, 1292, 1296, 1300, 1321, 1331, 1339, 1346, 1356, 1360, 1368, 1376, 1390, 1405, 1457, 1460, 1468, 1469, 1473, 1474, 1476, 1477, 1490, 1492, 1494, 1501, 1504, 1662, 2958, 2967, 2990, 2994, 3013, 3020, 3027, 3044, 3051, 3057, 3066, 3071, 3075, 3076, 3089, 3105, 3105, 3107, 3120, 3125, 3129, 3132, 3135, 3139, 3143, 3441, 3494, 3576
Zero-point energy: 11.308 eV
Entropy at 298.15 K (vibrations below 60 cm^-1 counted as 60): 678.1 J/(mol K)
Rotational constants (GHz): 0.311, 0.183, 0.170

CS[C@H]1CSC[C@H]2ON[C@@H]3CCS[C@H]3C[C@@]21[Si](C)(C)CN, C14H28N2OS3Si

Vibrational wavenumbers, cm⁻¹: 35, 43, 58, 62, 83, 94, 106, 116, 124, 134, 155, 158, 169, 186, 200, 204, 208, 220, 227, 231, 240, 260, 274, 288, 297, 314, 326, 330, 352, 375, 388, 429, 447, 490, 516, 543, 560, 608, 623, 653, 674, 697, 705, 726, 738, 752, 771, 778, 786, 800, 820, 831, 846, 852, 861, 865, 878, 891, 912, 932, 976, 985, 991, 1002, 1027, 1036, 1050, 1054, 1072, 1073, 1091, 1106, 1112, 1129, 1138, 1159, 1176, 1184, 1208, 1226, 1238, 1245, 1256, 1275, 1277, 1291, 1293, 1295, 1299, 1309, 1333, 1339, 1355, 1360, 1371, 1376, 1383, 1397, 1400, 1455, 1456, 1463, 1467, 1471, 1477, 1482, 1488, 1490, 1492, 1493, 1498, 1509, 1664, 2953, 2989, 3010, 3025, 3026, 3030, 3033, 3037, 3043, 3049, 3063, 3065, 3073, 3080, 3089, 3107, 3108, 3110, 3125, 3128, 3130, 3130, 3132, 3144, 3147, 3424, 3493, 3574
Zero-point energy: 11.304 eV
Entropy at 298.15 K (vibrations below 60 cm^-1 counted as 60): 688.2 J/(mol K)
Rotational constants (GHz): 0.303, 0.180, 0.167

COc1cccc(CP(C)C)c1, C10H15OP

Vibrational wavenumbers, cm⁻¹: 34, 62, 85, 103, 182, 211, 215, 232, 245, 258, 261, 285, 317, 346, 454, 461, 530, 577, 616, 668, 706, 725, 726, 753, 766, 791, 834, 884, 892, 909, 921, 945, 969, 981, 1013, 1090, 1111, 1160, 1183, 1184, 1193, 1220, 1239, 1301, 1314, 1328, 1330, 1353, 1458, 1464, 1469, 1475, 1478, 1481, 1491, 1506, 1518, 1526, 1631, 1659, 3022, 3027, 3030, 3042, 3090, 3093, 3117, 3119, 3121, 3122, 3158, 3177, 3186, 3194, 3225
Zero-point energy: 6.189 eV
Entropy at 298.15 K (vibrations below 60 cm^-1 counted as 60): 473.0 J/(mol K)
Rotational constants (GHz): 1.540, 0.457, 0.400